**Tautomers (computed, isolated molecules, 298.15 K, from a machine-learned potential, ±0.6 kcal/mol)**

tautomer A	tautomer B	ΔH (A to B) (kcal/mol)	ΔG (A to B) (kcal/mol)	B at equilibrium (%)
C#CCNC(=O)Nc1ccc(F)cc1	C#CCNC(O)=Nc1ccc(F)cc1	12.0	12.3	<1
C#CCNC(=O)Nc1ccc(F)cc1	C#CCN=C(O)Nc1ccc(F)cc1	14.3	14.9	<1